# Bond strengths of COC(=O)CC(=O)c1cccc(C(=O)O)c1 (calculated, gas phase, 298.15 K, ±3 kJ/mol)

bond	radicals formed	bond dissociation enthalpy (kJ/mol)
C-H	COC(=O)CC(=O)c1cc[c]c(C(=O)O)c1 + hydrogen atom, [H]	477
C-H	COC(=O)CC(=O)c1c[c]cc(C(=O)O)c1 + hydrogen atom, [H]	474
C-H	COC(=O)CC(=O)c1[c]c(C(=O)O)ccc1 + hydrogen atom, [H]	473
C-H	COC(=O)CC(=O)c1[c]ccc(C(=O)O)c1 + hydrogen atom, [H]	471
O-H	COC(=O)CC(=O)c1cccc(C([O])=O)c1 + hydrogen atom, [H]	460
C-O	COC(=O)CC(=O)c1cccc([C]=O)c1 + hydroxyl radical, [OH]	460
C-C	COC(=O)CC(=O)c1c[c]ccc1 + O=[C]O	446
C-O	methoxy radical, C[O] + O=[C]CC(=O)c1cccc(C(=O)O)c1	420
C-H	[CH2]OC(=O)CC(=O)c1cccc(C(=O)O)c1 + hydrogen atom, [H]	418
C-C	COC(=O)C[C]=O + O=C(O)c1c[c]ccc1	413
C-H	COC(=O)[CH]C(=O)c1cccc(C(=O)O)c1 + hydrogen atom, [H]	401
C-O	methyl radical, [CH3] + [O]C(=O)CC(=O)c1cccc(C(=O)O)c1	373
C-C	CO[C]=O + [CH2]C(=O)c1cccc(C(=O)O)c1	361
C-C	[CH2]C(=O)OC + O=[C]c1cccc(C(=O)O)c1	331